Conformers, calculated (isolated molecules, atoms numbered as in the SMILES, hydrogens last, ±0.004 eV)

**N[C@@H]1C[C@@H](C(F)F)CC[C@@H]1F**

conformer,shape,energy above the lowest (eV)
1,H12-N1-C2-C3 -66°; C3-C4-C5-F6 59°; N1 on C2 axial; C5 on C4 equatorial; F11 on C10 equatorial,0.000
2,H12-N1-C2-C3 66°; C3-C4-C5-F6 64°; N1 on C2 axial; C5 on C4 equatorial; F11 on C10 equatorial,0.052
3,H12-N1-C2-C3 63°; C3-C4-C5-F6 -58°; N1 on C2 equatorial; C5 on C4 axial; F11 on C10 axial,0.073
4,H12-N1-C2-C3 49°; C3-C4-C5-F6 -59°; N1 on C2 axial; C5 on C4 equatorial; F11 on C10 equatorial,0.179
5,H12-N1-C2-C3 -62°; C3-C4-C5-F6 63°; N1 on C2 equatorial; C5 on C4 axial; F11 on C10 axial,0.182

**N[C@@H]1C[C@@H](C(F)F)CC[C@H]1F**

conformer,shape,energy above the lowest (eV)
1,H12-N1-C2-C3 -172°; C3-C4-C5-F6 -60°; N1 on C2 axial; C5 on C4 equatorial; F11 on C10 axial,0.000
2,H12-N1-C2-C3 -71°; C3-C4-C5-F6 -60°; N1 on C2 axial; C5 on C4 equatorial; F11 on C10 axial,0.033
3,H12-N1-C2-C3 63°; C3-C4-C5-F6 67°; N1 on C2 equatorial; C5 on C4 axial; F11 on C10 equatorial,0.063
4,H12-N1-C2-C3 57°; C3-C4-C5-F6 -59°; N1 on C2 equatorial; C5 on C4 axial; F11 on C10 equatorial,0.157
5,H12-N1-C2-C3 -66°; C3-C4-C5-F6 65°; N1 on C2 equatorial; C5 on C4 axial; F11 on C10 equatorial,0.197

**N[C@@H]1C[C@H](C(F)F)CC[C@@H]1F**

conformer,shape,energy above the lowest (eV)
1,H12-N1-C2-C3 64°; C3-C4-C5-F6 60°; N1 on C2 equatorial; C5 on C4 equatorial; F11 on C10 axial,0.000
2,H12-N1-C2-C3 -175°; C3-C4-C5-F6 178°; N1 on C2 equatorial; C5 on C4 equatorial; F11 on C10 axial,0.012
3,H12-N1-C2-C3 -62°; C3-C4-C5-F6 53°; N1 on C2 axial; C5 on C4 axial; F11 on C10 equatorial,0.033
4,H12-N1-C2-C3 -62°; C3-C4-C5-F6 60°; N1 on C2 equatorial; C5 on C4 equatorial; F11 on C10 axial,0.100
5,H12-N1-C2-C3 -59°; C3-C4-C5-F6 -58°; N1 on C2 equatorial; C5 on C4 equatorial; F11 on C10 axial,0.133